Reaction energies (computed, gas phase, 298.15 K, machine-learned potential, ±0.7 kcal/mol):

| reaction | reaction enthalpy (kcal/mol) | Gibbs energy of reaction (kcal/mol) |
| --- | --- | --- |
| Nc1cncc([N+](=O)[O-])c1 + O[N+](=O)[O-] → Nc1cncc([N+](=O)[O-])c1[N+](=O)[O-] + O | -19.7 | -17.9 |
| Nc1cncc([N+](=O)[O-])c1 + O[N+](=O)[O-] → Nc1cnc([N+](=O)[O-])c([N+](=O)[O-])c1 + O | -20.1 | -18.7 |
| Nc1cncc([N+](=O)[O-])c1 + 3 [H][H] → Nc1cncc(N)c1 + 2 O | -110.7 | -107.0 |
| Nc1cncc([N+](=O)[O-])c1 + ClCl → Nc1cc([N+](=O)[O-])cnc1Cl + Cl | -31.6 | -31.0 |
| Nc1cncc([N+](=O)[O-])c1 + ClCl → Nc1cncc([N+](=O)[O-])c1Cl + Cl | -23.7 | -23.1 |
| O=C(O)c1cncc(CO)c1 + ClCl → O=C(O)c1cnc(Cl)c(CO)c1 + Cl | -31.6 | -30.8 |
| O=C(O)c1cncc(CO)c1 + C → Cc1cncc(CO)c1 + O=CO | 8.5 | 5.8 |
| O=C(O)c1cncc(CO)c1 + ClCl → O=C(O)c1cc(CO)cnc1Cl + Cl | -25.3 | -24.6 |
| O=C(O)c1cncc(CO)c1 + CO → COC(=O)c1cncc(CO)c1 + O | -5.2 | -3.9 |
| O=C(O)c1cncc(CO)c1 → OCc1cccnc1 + O=C=O | -5.2 | -15.9 |
| O=C(O)c1cncc(CO)c1 + ClCl → O=C(O)c1cncc(C(O)Cl)c1 + Cl | -32.4 | -31.4 |
| O=C(O)c1cncc(CO)c1 + O[N+](=O)[O-] → O=C(O)c1cc(CO)cnc1[N+](=O)[O-] + O | -22.4 | -21.0 |
| O=C(O)c1cncc(CO)c1 + O[N+](=O)[O-] → O=C(O)c1cncc(CO)c1[N+](=O)[O-] + O | -22.1 | -19.8 |
| O=C(O)c1cncc(F)c1 + C → Cc1cncc(F)c1 + O=CO | 8.1 | 5.4 |
| O=C(O)c1cncc(F)c1 + O[N+](=O)[O-] → O=C(O)c1cc(F)cnc1[N+](=O)[O-] + O | -21.2 | -19.8 |
| O=C(O)c1cncc(F)c1 + ClCl → O=C(O)c1cncc(F)c1Cl + Cl | -21.7 | -21.1 |
| O=C(O)c1cncc(F)c1 + O[N+](=O)[O-] → O=C(O)c1cncc(F)c1[N+](=O)[O-] + O | -16.4 | -14.9 |
| O=C(O)c1cncc(F)c1 + CO → COC(=O)c1cncc(F)c1 + O | -5.3 | -4.1 |
| O=C(O)c1cncc(F)c1 → Fc1cccnc1 + O=C=O | -5.5 | -16.1 |
| O=C(O)c1cncc(F)c1 + CN → CNC(=O)c1cncc(F)c1 + O | -6.5 | -6.0 |
| O=C(O)c1cncc(F)c1 + ClCl → O=C(O)c1cnc(Cl)c(F)c1 + Cl | -28.5 | -28.0 |
| O=C(O)c1cncc(O)c1 + ClCl → O=C(O)c1cnc(Cl)c(O)c1 + Cl | -32.5 | -31.8 |
| O=C(O)c1cncc(O)c1 + CO → COC(=O)c1cncc(O)c1 + O | -5.2 | -3.9 |
| O=C(O)c1cncc(O)c1 + O[N+](=O)[O-] → O=C(O)c1cc(O)cnc1[N+](=O)[O-] + O | -22.2 | -20.7 |
| O=C(O)c1cncc(O)c1 → Oc1cccnc1 + O=C=O | -5.1 | -15.7 |
| O=C(O)c1cncc(O)c1 + O[N+](=O)[O-] → O=C(O)c1cnc([N+](=O)[O-])c(O)c1 + O | -31.0 | -29.2 |
| O=C(O)c1cncc(O)c1 + ClCl → O=C(O)c1cc(O)cnc1Cl + Cl | -24.5 | -23.9 |
| O=C(O)c1cncc(O)c1 + CN → CNC(=O)c1cncc(O)c1 + O | -6.6 | -6.0 |
| O=C(O)c1cncc(O)c1 + C → Cc1cncc(O)c1 + O=CO | 8.5 | 5.8 |
| O=C(O)c1cncc([N+](=O)[O-])c1 + 3 [H][H] → Nc1cncc(C(=O)O)c1 + 2 O | -113.2 | -110.0 |
| O=C(O)c1cncc([N+](=O)[O-])c1 + CN → CNC(=O)c1cncc([N+](=O)[O-])c1 + O | -6.6 | -6.0 |
| O=C(O)c1cncc([N+](=O)[O-])c1 → O=[N+]([O-])c1cccnc1 + O=C=O | -6.4 | -17.1 |
| O=C(O)c1cncc([N+](=O)[O-])c1 + CO → COC(=O)c1cncc([N+](=O)[O-])c1 + O | -5.6 | -4.4 |
| O=C(O)c1cncc([N+](=O)[O-])c1 + O[N+](=O)[O-] → O=C(O)c1cncc([N+](=O)[O-])c1[N+](=O)[O-] + O | -13.2 | -11.5 |
| O=C(O)c1cncc([N+](=O)[O-])c1 + ClCl → O=C(O)c1cc([N+](=O)[O-])cnc1Cl + Cl | -24.6 | -24.1 |
| O=C(O)c1cncc([N+](=O)[O-])c1 + ClCl → O=C(O)c1cnc(Cl)c([N+](=O)[O-])c1 + Cl | -24.0 | -23.6 |
| O=C(O)c1cncc([N+](=O)[O-])c1 + O[N+](=O)[O-] → O=C(O)c1cnc([N+](=O)[O-])c([N+](=O)[O-])c1 + O | -18.4 | -17.0 |
| O=Cc1cncc(-c2ccccc2)c1 + OO → O=C(O)c1cncc(-c2ccccc2)c1 + O | -87.9 | -86.4 |
| O=Cc1cncc(-c2ccccc2)c1 + CN → CN=Cc1cncc(-c2ccccc2)c1 + O | -6.7 | -5.3 |
| O=Cc1cncc(-c2ccccc2)c1 + O[N+](=O)[O-] → O=Cc1cc(-c2ccccc2)cnc1[N+](=O)[O-] + O | -25.1 | -23.7 |
| O=Cc1cncc(-c2ccccc2)c1 + CO → COC(O)c1cncc(-c2ccccc2)c1 | -9.6 | 3.3 |
| O=Cc1cncc(-c2ccccc2)c1 + ClCl → O=Cc1cc(-c2ccccc2)cnc1Cl + Cl | -29.9 | -29.3 |
| O=Cc1cncc(-c2ccccc2)c1 + O[N+](=O)[O-] → O=Cc1cncc(-c2ccccc2)c1[N+](=O)[O-] + O | -21.4 | -20.1 |
| O=Cc1cncc(-c2ccccc2)c1 + C#N → N#CC(O)c1cncc(-c2ccccc2)c1 | -9.7 | 1.3 |
| O=Cc1cncc(-c2ccccc2)c1 + [H][H] → OCc1cncc(-c2ccccc2)c1 | -15.3 | -7.0 |
| O=Cc1cncc(Br)c1 + CN → CN=Cc1cncc(Br)c1 + O | -6.6 | -5.4 |
| O=Cc1cncc(Br)c1 + C → C=O + Cc1cncc(Br)c1 | 10.4 | 8.4 |
| O=Cc1cncc(Br)c1 + OO → O=C(O)c1cncc(Br)c1 + O | -87.3 | -85.9 |
| O=Cc1cncc(Br)c1 + O → OC(O)c1cncc(Br)c1 | -4.7 | 6.7 |
| O=Cc1cncc(Br)c1 + O[N+](=O)[O-] → O=Cc1cncc(Br)c1[N+](=O)[O-] + O | -18.4 | -17.4 |
| O=Cc1cncc(Br)c1 + ClCl → O=Cc1cc(Br)cnc1Cl + Cl | -28.6 | -28.1 |
| O=Cc1cncc(Br)c1 + CO → COC(O)c1cncc(Br)c1 | -9.6 | 3.1 |
| O=Cc1cncc(Br)c1 + Cl → O=Cc1cncc(Cl)c1 + Br | 1.1 | 1.1 |
| O=Cc1cncc(C(=O)O)c1 + ClCl → O=Cc1cncc(C(=O)O)c1Cl + Cl | -22.2 | -21.8 |
| O=Cc1cncc(C(=O)O)c1 + C → C=O + Cc1cncc(C(=O)O)c1 | 9.9 | 8.0 |
| O=Cc1cncc(C(=O)O)c1 + CN → CN=Cc1cncc(C(=O)O)c1 + O | -6.7 | -5.3 |
| O=Cc1cncc(C(=O)O)c1 + CO → COC(=O)c1cncc(C=O)c1 + O | -5.5 | -4.2 |
| O=Cc1cncc(C(=O)O)c1 + O[N+](=O)[O-] → O=Cc1cnc([N+](=O)[O-])c(C(=O)O)c1 + O | -21.1 | -19.6 |
| O=Cc1cncc(C(=O)O)c1 + [H][H] → O=C(O)c1cncc(CO)c1 | -15.5 | -7.1 |
| O=Cc1cncc(C(=O)O)c1 → O=Cc1cccnc1 + O=C=O | -6.0 | -16.6 |
| O=Cc1cncc(C(=O)O)c1 + O[N+](=O)[O-] → O=Cc1cncc(C(=O)O)c1[N+](=O)[O-] + O | -17.8 | -16.4 |
| O=Cc1cncc(C(F)(F)F)c1 + O[N+](=O)[O-] → O=Cc1cncc(C(F)(F)F)c1[N+](=O)[O-] + O | -16.8 | -15.5 |
| O=Cc1cncc(C(F)(F)F)c1 + O[N+](=O)[O-] → O=Cc1cnc([N+](=O)[O-])c(C(F)(F)F)c1 + O | -20.7 | -19.3 |
| O=Cc1cncc(C(F)(F)F)c1 + CO → COC(O)c1cncc(C(F)(F)F)c1 | -10.1 | 2.6 |
| O=Cc1cncc(C(F)(F)F)c1 + ClCl → O=Cc1cncc(C(F)(F)F)c1Cl + Cl | -24.1 | -23.5 |
| O=Cc1cncc(C(F)(F)F)c1 + NO → ON=Cc1cncc(C(F)(F)F)c1 + O | -13.9 | -12.6 |
| O=Cc1cncc(C(F)(F)F)c1 + ClCl → O=Cc1cnc(Cl)c(C(F)(F)F)c1 + Cl | -27.6 | -26.9 |
| O=Cc1cncc(C(F)(F)F)c1 + C → C=O + Cc1cncc(C(F)(F)F)c1 | 9.9 | 7.9 |
| O=Cc1cncc(C(F)(F)F)c1 + C#N → N#CC(O)c1cncc(C(F)(F)F)c1 | -8.9 | 2.1 |
| O=Cc1cncc(F)c1 + O[N+](=O)[O-] → O=Cc1cc(F)cnc1[N+](=O)[O-] + O | -24.1 | -22.8 |
| O=Cc1cncc(F)c1 + O[N+](=O)[O-] → O=Cc1cncc(F)c1[N+](=O)[O-] + O | -17.7 | -16.5 |
| O=Cc1cncc(F)c1 + CN → CN=Cc1cncc(F)c1 + O | -7.4 | -6.1 |
| O=Cc1cncc(F)c1 + ClCl → O=Cc1cc(F)cnc1Cl + Cl | -29.1 | -28.6 |
| O=Cc1cncc(F)c1 + C → C=O + Cc1cncc(F)c1 | 9.7 | 7.8 |
| O=Cc1cncc(F)c1 + OO → O=C(O)c1cncc(F)c1 + O | -88.0 | -86.6 |
| O=Cc1cncc(F)c1 + O → OC(O)c1cncc(F)c1 | -5.3 | 6.0 |
| O=Cc1cncc(F)c1 + CO → COC(O)c1cncc(F)c1 | -10.3 | 2.4 |
| O=Cc1cncc(O)c1 + O[N+](=O)[O-] → O=Cc1cc(O)cnc1[N+](=O)[O-] + O | -24.3 | -23.1 |
| O=Cc1cncc(O)c1 + C#N → N#CC(O)c1cncc(O)c1 | -8.5 | 2.5 |
| O=Cc1cncc(O)c1 + CO → COC(O)c1cncc(O)c1 | -8.7 | 3.9 |
| O=Cc1cncc(O)c1 + NO → ON=Cc1cncc(O)c1 + O | -13.0 | -11.8 |
| O=Cc1cncc(O)c1 + CN → CN=Cc1cncc(O)c1 + O | -6.1 | -4.8 |
| O=Cc1cncc(O)c1 + O[N+](=O)[O-] → O=Cc1cnc([N+](=O)[O-])c(O)c1 + O | -30.4 | -28.7 |
| O=Cc1cncc(O)c1 + ClCl → O=Cc1cnc(Cl)c(O)c1 + Cl | -32.3 | -31.6 |
| O=Cc1cncc(O)c1 + OO → O=C(O)c1cncc(O)c1 + O | -87.0 | -85.6 |
| O=Cc1cncc([N+](=O)[O-])c1 + 3 [H][H] → Nc1cncc(C=O)c1 + 2 O | -113.8 | -110.5 |
| O=Cc1cncc([N+](=O)[O-])c1 + OO → O=C(O)c1cncc([N+](=O)[O-])c1 + O | -87.6 | -86.1 |
| O=Cc1cncc([N+](=O)[O-])c1 + NO → O=[N+]([O-])c1cncc(C=NO)c1 + O | -14.3 | -13.0 |
| O=Cc1cncc([N+](=O)[O-])c1 + C#N → N#CC(O)c1cncc([N+](=O)[O-])c1 | -8.6 | 2.3 |
| O=Cc1cncc([N+](=O)[O-])c1 + O[N+](=O)[O-] → O=Cc1cnc([N+](=O)[O-])c([N+](=O)[O-])c1 + O | -18.2 | -16.8 |
| O=Cc1cncc([N+](=O)[O-])c1 + O → O=[N+]([O-])c1cncc(C(O)O)c1 | -5.6 | 5.8 |
| O=Cc1cncc([N+](=O)[O-])c1 + ClCl → O=Cc1cncc([N+](=O)[O-])c1Cl + Cl | -20.6 | -20.4 |
| O=Cc1cncc([N+](=O)[O-])c1 + CN → CN=Cc1cncc([N+](=O)[O-])c1 + O | -7.1 | -5.9 |